# Weakest bonds of unstable molecules (calculated, gas phase, 298.15 K, machine-learned potential, ±0.5 kcal/mol)

| molecule | weakest bond | bond dissociation enthalpy (kcal/mol) |
| --- | --- | --- |
| CC(C)COO | O-O | 43.8 |
| CC=CCO[N+](=O)[O-] | N-O | 42.0 |
| NC(=O)C=CCOO | O-O | 43.8 |
| O=C(O)CCO[N+](=O)[O-] | N-O | 41.0 |
| CC(OO)C(F)(F)F | O-O | 45.2 |
| C=CCCCO[N+](=O)[O-] | N-O | 41.8 |